**Computed conformers (isolated molecules, atoms numbered as in the SMILES, hydrogens last, from a machine-learned potential, ±0.4 kJ/mol)**

CC(=O)N[C@@H]1CCC[C@@H](OC(=O)c2nnn[nH]2)NC1:

| conformer | shape | energy above the lowest (kJ/mol) |
| --- | --- | --- |
| 1 | C1-C2-N4-C5 178°; C2-N4-C5-C6 -81°; C8-C9-O10-C11 -82°; C9-O10-C11-O12 2°; O10-C11-C13-N14 1° | 0.0 |
| 2 | C1-C2-N4-C5 177°; C2-N4-C5-C6 -71°; C8-C9-O10-C11 -165°; C9-O10-C11-O12 3°; O10-C11-C13-N14 3° | 8.4 |
| 3 | C1-C2-N4-C5 -176°; C2-N4-C5-C6 -151°; C8-C9-O10-C11 -81°; C9-O10-C11-O12 2°; O10-C11-C13-N14 -180° | 13.6 |
| 4 | C1-C2-N4-C5 179°; C2-N4-C5-C6 -167°; C8-C9-O10-C11 -84°; C9-O10-C11-O12 3°; O10-C11-C13-N14 1° | 21.8 |
| 5 | C1-C2-N4-C5 -178°; C2-N4-C5-C6 -156°; C8-C9-O10-C11 -85°; C9-O10-C11-O12 1°; O10-C11-C13-N14 -3° | 30.2 |

COc1ccc(/C=C/N)cc1:

| conformer | shape | energy above the lowest (kJ/mol) |
| --- | --- | --- |
| 1 | C1-O2-C3-C4 -180°; C5-C6-C7-C8 17°; C7-C8-N9-H19 -17° | 0.0 |
| 2 | C1-O2-C3-C4 0°; C5-C6-C7-C8 -23°; C7-C8-N9-H19 147° | 0.5 |

CC(=O)OCC(=O)C(F)F:

| conformer | shape | energy above the lowest (kJ/mol) |
| --- | --- | --- |
| 1 | C1-C2-O4-C5 -174°; C2-O4-C5-C6 74°; O4-C5-C6-O7 0°; C5-C6-C8-F9 53° | 0.0 |
| 2 | C1-C2-O4-C5 177°; C2-O4-C5-C6 -67°; O4-C5-C6-O7 -19°; C5-C6-C8-F9 155° | 2.6 |
| 3 | C1-C2-O4-C5 180°; C2-O4-C5-C6 -71°; O4-C5-C6-O7 154°; C5-C6-C8-F9 -49° | 6.9 |
| 4 | C1-C2-O4-C5 180°; C2-O4-C5-C6 180°; O4-C5-C6-O7 0°; C5-C6-C8-F9 -59° | 8.7 |
| 5 | C1-C2-O4-C5 -179°; C2-O4-C5-C6 -48°; O4-C5-C6-O7 155°; C5-C6-C8-F9 -131° | 9.7 |

NN(/C=C\c1cccc2ccc(C(=O)O)cc12)c1conn1:

| conformer | shape | energy above the lowest (kJ/mol) |
| --- | --- | --- |
| 1 | H23-N1-N2-C3 36°; N1-N2-C3-C4 27°; C3-C4-C5-C6 -128°; C11-C12-C13-O14 0°; C12-C13-O15-H32 -180° | 0.0 |
| 2 | H23-N1-N2-C3 -105°; N1-N2-C3-C4 146°; C3-C4-C5-C6 137°; C11-C12-C13-O14 -167°; C12-C13-O15-H32 -178° | 0.1 |
| 3 | H23-N1-N2-C3 38°; N1-N2-C3-C4 30°; C3-C4-C5-C6 49°; C11-C12-C13-O14 1°; C12-C13-O15-H32 180° | 1.8 |
| 4 | H23-N1-N2-C3 37°; N1-N2-C3-C4 32°; C3-C4-C5-C6 47°; C11-C12-C13-O14 -179°; C12-C13-O15-H32 -180° | 2.7 |
| 5 | H23-N1-N2-C3 -37°; N1-N2-C3-C4 -27°; C3-C4-C5-C6 129°; C11-C12-C13-O14 180°; C12-C13-O15-H32 180° | 2.7 |

N#CCC[C@@H](CS)C(F)(F)F:

| conformer | shape | energy above the lowest (kJ/mol) |
| --- | --- | --- |
| 1 | C2-C3-C4-C5 -58°; C3-C4-C5-C6 155°; C4-C5-C6-S7 -66°; C5-C6-S7-H19 -62°; C4-C5-C8-F9 -65° | 0.0 |
| 2 | C2-C3-C4-C5 70°; C3-C4-C5-C6 -65°; C4-C5-C6-S7 -61°; C5-C6-S7-H19 92°; C4-C5-C8-F9 47° | 1.3 |
| 3 | C2-C3-C4-C5 -56°; C3-C4-C5-C6 163°; C4-C5-C6-S7 53°; C5-C6-S7-H19 69°; C4-C5-C8-F9 -173° | 3.5 |
| 4 | C2-C3-C4-C5 -54°; C3-C4-C5-C6 173°; C4-C5-C6-S7 -67°; C5-C6-S7-H19 83°; C4-C5-C8-F9 64° | 4.4 |
| 5 | C2-C3-C4-C5 178°; C3-C4-C5-C6 -55°; C4-C5-C6-S7 -56°; C5-C6-S7-H19 -66°; C4-C5-C8-F9 169° | 5.0 |

OCCSc1nnsn1:

| conformer | shape | energy above the lowest (kJ/mol) |
| --- | --- | --- |
| 1 | H10-O1-C2-C3 -63°; O1-C2-C3-S4 60°; C2-C3-S4-C5 78°; C3-S4-C5-N6 -176° | 0.0 |
| 2 | H10-O1-C2-C3 40°; O1-C2-C3-S4 59°; C2-C3-S4-C5 -86°; C3-S4-C5-N6 3°; hydrogen bond O1-H···N6 2.15 Å | 3.8 |
| 3 | H10-O1-C2-C3 -75°; O1-C2-C3-S4 -179°; C2-C3-S4-C5 -78°; C3-S4-C5-N6 179° | 4.2 |
| 4 | H10-O1-C2-C3 174°; O1-C2-C3-S4 178°; C2-C3-S4-C5 79°; C3-S4-C5-N6 -179° | 5.8 |
| 5 | H10-O1-C2-C3 54°; O1-C2-C3-S4 -103°; C2-C3-S4-C5 72°; C3-S4-C5-N6 -12°; hydrogen bond O1-H···N6 1.97 Å | 6.4 |